## Computed reaction energies (isolated molecules, 298.15 K, machine-learned potential, ±3 kJ/mol)

reaction	type	heat of reaction (kJ/mol)	Gibbs energy of reaction (kJ/mol)	log10 K
C1=CCC(C2CC2)CC1 + hydrogen chloride (Cl) → ClC1CCCC(C2CC2)C1	addition of hydrogen chloride to the C=C bond	-69.3	-23.3	4.1
C1=CCC(C2CC2)CC1 + water (O) → OC1CCCC(C2CC2)C1	addition of water to the C=C bond	-44.3	3.8	-0.7
C1=CCC(C2CC2)CC1 + hydrogen bromide (Br) → BrC1CCC(C2CC2)CC1	addition of hydrogen bromide to the C=C bond	-77.3	-31.2	5.5
C1=CCC(C2CC2)CC1 + bromine (BrBr) → BrC1CCC(C2CC2)CC1Br	addition of bromine to the C=C bond	-132.4	-82.6	14.5
C1=CCC(C2CCC2)CC1 + hydrogen ([H][H]) → CCC(C)C1CC=CCC1	opening of the four-membered ring with hydrogen	-137.3	-105.1	18.4
C1=CCC(C2CCC2)CC1 + hydrogen bromide (Br) → BrC1CCCC(C2CCC2)C1	addition of hydrogen bromide to the C=C bond	-64.4	-16.5	2.9
C1=CCC(C2CCC2)CC1 + water (O) → OC1CCC(C2CCC2)CC1	addition of water to the C=C bond	-44.4	3.7	-0.7
C1=CCC(C2CCC2)CC1 + water (O) → OC1CCCC(C2CCC2)C1	addition of water to the C=C bond	-44.4	3.7	-0.6
C1=CCC(Cc2ccccc2)CC1 + hydrogen chloride (Cl) → ClC1CCCC(Cc2ccccc2)C1	addition of hydrogen chloride to the C=C bond	-69.0	-22.0	3.9
C1=CCC(Cc2ccccc2)CC1 + hydrogen ([H][H]) → benzylcyclohexane (c1ccc(CC2CCCCC2)cc1)	hydrogenation of the C=C bond	-117.7	-79.7	14.0
C1=CCC(Cc2ccccc2)CC1 + nitric acid (O[N+](=O)[O-]) → O=[N+]([O-])c1ccc(CC2CC=CCC2)cc1 + water (O)	nitration of the aromatic ring with nitric acid	-130.3	-123.5	21.6
C1=CCC(Cc2ccccc2)CC1 + chlorine (ClCl) → Clc1ccccc1CC1CC=CCC1 + hydrogen chloride (Cl)	chlorination of the aromatic ring	-126.2	-122.5	21.5
C1=CCC(Oc2ccccc2)CC1 + chlorine (ClCl) → ClC1C=CCC(Oc2ccccc2)C1 + hydrogen chloride (Cl)	chlorination of a saturated carbon	-131.1	-128.3	22.5
C1=CCC(Oc2ccccc2)CC1 + hydrogen bromide (Br) → BrC1CCC(Oc2ccccc2)CC1	addition of hydrogen bromide to the C=C bond	-77.4	-29.6	5.2
C1=CCC(Oc2ccccc2)CC1 + nitric acid (O[N+](=O)[O-]) → O=[N+]([O-])c1ccc(OC2CC=CCC2)cc1 + water (O)	nitration of the aromatic ring with nitric acid	-132.9	-126.8	22.2
C1=CCC(Oc2ccccc2)CC1 + water (O) → OC1CCCC(Oc2ccccc2)C1	addition of water to the C=C bond	-43.9	6.7	-1.2